## Computed geometry and vibrations (isolated molecules, Å, at the energy minimum)

### CC[C@@H]1COC[C@@]2(Cl)SCC[C@@H]12, C9H15ClOS

Vibrational wavenumbers, cm⁻¹: 59, 80, 120, 160, 190, 209, 228, 248, 262, 314, 356, 369, 411, 416, 474, 518, 547, 645, 657, 710, 764, 783, 856, 875, 911, 943, 961, 972, 1001, 1015, 1065, 1067, 1088, 1103, 1132, 1165, 1174, 1185, 1199, 1224, 1262, 1270, 1301, 1308, 1317, 1341, 1350, 1357, 1371, 1388, 1405, 1418, 1422, 1489, 1494, 1498, 1504, 1508, 1511, 1518, 2961, 3003, 3022, 3034, 3041, 3048, 3067, 3070, 3077, 3113, 3115, 3118, 3119, 3128, 3132
Zero-point energy: 607 kJ/mol
Entropy at 298.15 K (vibrations below 60 cm^-1 counted as 60): 449.6 J/(mol K)
Rotational constants (GHz): 1.070, 0.561, 0.498

27
CC[C@@H]1COC[C@@]2(Cl)SCC[C@@H]12 C9H15ClOS
C -1.848 -2.514 0.095
C -1.056 -1.478 -0.695
C -0.427 -0.387 0.172
C -1.500 0.415 0.895
O -0.948 1.443 1.695
C -0.307 2.404 0.900
C 0.847 1.799 0.105
Cl 1.346 3.097 -1.072
S 2.225 1.313 1.157
C 2.653 -0.151 0.158
C 1.775 -0.091 -1.092
C 0.449 0.545 -0.681
H -2.171 -3.327 -0.553
H -1.240 -2.944 0.891
H -2.739 -2.086 0.550
H -1.703 -1.007 -1.441
H -0.269 -1.988 -1.253
H 0.195 -0.855 0.941
H -2.067 -0.217 1.575
H -2.197 0.848 0.162
H 0.059 3.188 1.560
H -1.012 2.845 0.186
H 3.711 -0.123 -0.085
H 2.454 -1.043 0.750
H 1.644 -1.083 -1.521
H 2.251 0.539 -1.841
H -0.126 0.858 -1.557

### CC[C@@H]1COC[C@@]2(Cl)SCC[C@H]12, C9H15ClOS

Vibrational wavenumbers, cm⁻¹: 80, 91, 115, 141, 193, 214, 237, 255, 271, 301, 323, 362, 406, 447, 504, 520, 567, 629, 675, 709, 776, 808, 848, 866, 894, 937, 983, 986, 997, 1002, 1051, 1070, 1090, 1094, 1116, 1154, 1178, 1182, 1204, 1229, 1273, 1284, 1290, 1304, 1323, 1337, 1353, 1360, 1380, 1401, 1407, 1418, 1423, 1489, 1490, 1495, 1502, 1506, 1512, 1512, 2978, 2980, 2998, 3006, 3034, 3054, 3064, 3076, 3095, 3111, 3116, 3117, 3121, 3129, 3138
Zero-point energy: 608 kJ/mol
Entropy at 298.15 K (vibrations below 60 cm^-1 counted as 60): 446.1 J/(mol K)
Rotational constants (GHz): 1.104, 0.589, 0.531

27
CC[C@@H]1COC[C@@]2(Cl)SCC[C@H]12 C9H15ClOS
C -1.146 -0.447 -2.948
C -1.057 0.090 -1.525
C 0.130 -0.512 -0.769
C -0.168 -1.924 -0.254
O -1.032 -1.923 0.873
C -0.453 -1.293 1.994
C -0.186 0.173 1.687
Cl -1.789 0.991 1.466
S 0.772 1.049 2.935
C 1.589 2.130 1.690
C 1.057 1.733 0.306
C 0.678 0.268 0.429
H -2.010 -0.036 -3.467
H -1.242 -1.533 -2.963
H -0.255 -0.186 -3.521
H -0.964 1.176 -1.557
H -1.978 -0.124 -0.987
H 0.960 -0.602 -1.479
H -0.672 -2.521 -1.010
H 0.772 -2.424 0.014
H -1.149 -1.407 2.820
H 0.505 -1.762 2.251
H 2.661 1.959 1.764
H 1.379 3.167 1.934
H 0.183 2.330 0.052
H 1.818 1.892 -0.458
H 1.594 -0.264 0.721

### CC[C@@H]1COC[C@]2(Cl)SCC[C@H]12, C9H15ClOS

Vibrational wavenumbers, cm⁻¹: 82, 97, 118, 159, 187, 205, 232, 250, 280, 316, 362, 384, 387, 438, 482, 508, 548, 570, 686, 714, 788, 832, 857, 864, 932, 969, 971, 982, 988, 1009, 1043, 1062, 1076, 1096, 1140, 1153, 1181, 1190, 1212, 1222, 1260, 1288, 1300, 1311, 1323, 1327, 1340, 1377, 1385, 1397, 1399, 1421, 1425, 1482, 1493, 1498, 1504, 1509, 1511, 1516, 2973, 3002, 3024, 3033, 3037, 3045, 3056, 3064, 3067, 3102, 3104, 3110, 3118, 3124, 3130
Zero-point energy: 608 kJ/mol
Entropy at 298.15 K (vibrations below 60 cm^-1 counted as 60): 445.0 J/(mol K)
Rotational constants (GHz): 0.922, 0.633, 0.524

27
CC[C@@H]1COC[C@]2(Cl)SCC[C@H]12 C9H15ClOS
C 2.432 1.571 -0.244
C 1.243 1.262 -1.144
C 0.645 -0.121 -0.907
C -0.452 -0.413 -1.920
O -0.989 -1.713 -1.755
C -1.617 -1.829 -0.503
C -0.639 -1.638 0.656
Cl 0.501 -3.023 0.663
S -1.552 -1.555 2.226
C -1.257 0.233 2.442
C -0.784 0.754 1.090
C 0.140 -0.322 0.527
H 3.201 0.805 -0.346
H 2.145 1.613 0.806
H 2.879 2.530 -0.501
H 0.470 2.025 -1.016
H 1.560 1.322 -2.188
H 1.427 -0.868 -1.072
H -0.047 -0.376 -2.930
H -1.257 0.331 -1.848
H -2.407 -1.076 -0.402
H -2.069 -2.817 -0.447
H -0.493 0.375 3.204
H -2.180 0.701 2.777
H -0.264 1.705 1.206
H -1.639 0.921 0.433
H 1.000 -0.400 1.197

### O=C(O)[C@@H](CCCO)C(F)(F)F, C6H9F3O3

Vibrational wavenumbers, cm⁻¹: 42, 56, 73, 133, 149, 174, 183, 242, 292, 339, 346, 380, 465, 471, 526, 543, 553, 600, 648, 685, 767, 791, 849, 877, 916, 991, 1036, 1083, 1109, 1130, 1144, 1185, 1210, 1217, 1242, 1292, 1308, 1331, 1355, 1393, 1401, 1414, 1432, 1436, 1482, 1501, 1523, 1808, 3001, 3029, 3071, 3088, 3092, 3097, 3122, 3757, 3793
Zero-point energy: 420 kJ/mol
Entropy at 298.15 K (vibrations below 60 cm^-1 counted as 60): 453.5 J/(mol K)
Rotational constants (GHz): 1.429, 0.647, 0.547

21
O=C(O)[C@@H](CCCO)C(F)(F)F C6H9F3O3
O 0.526 -1.861 -0.632
C 0.867 -0.750 -0.948
O 1.245 -0.424 -2.189
C 0.925 0.437 -0.004
C -0.168 0.383 1.063
C -1.553 0.765 0.549
C -2.151 -0.190 -0.474
O -2.296 -1.504 0.021
C 2.300 0.475 0.644
F 2.451 1.595 1.357
F 2.493 -0.556 1.467
F 3.278 0.449 -0.266
H 1.211 -1.234 -2.715
H 0.856 1.349 -0.598
H 0.108 1.068 1.864
H -0.188 -0.618 1.492
H -1.521 1.768 0.113
H -2.230 0.809 1.403
H -3.151 0.153 -0.735
H -1.568 -0.184 -1.403
H -1.433 -1.928 -0.009

### C[S@@](=O)c1ccc(-c2cccs2)s1, C9H8OS3

Vibrational wavenumbers, cm⁻¹: 26, 42, 58, 82, 131, 168, 218, 232, 254, 316, 347, 365, 397, 469, 509, 542, 572, 592, 636, 685, 700, 707, 752, 761, 825, 840, 859, 904, 911, 916, 948, 973, 1007, 1068, 1086, 1100, 1123, 1225, 1250, 1262, 1328, 1331, 1391, 1450, 1463, 1468, 1491, 1545, 1600, 3041, 3149, 3160, 3208, 3209, 3227, 3231, 3257
Zero-point energy: 385 kJ/mol
Entropy at 298.15 K (vibrations below 60 cm^-1 counted as 60): 475.7 J/(mol K)
Rotational constants (GHz): 1.953, 0.254, 0.231

21
C[S@@](=O)c1ccc(-c2cccs2)s1 C9H8OS3
C 0.010 -1.087 -3.887
S 0.706 0.540 -3.563
O -0.157 1.516 -4.261
C 0.236 0.623 -1.851
C -0.686 1.501 -1.362
C -0.825 1.395 0.047
C 0.001 0.452 0.603
C 0.131 0.067 1.996
C 0.605 -1.110 2.520
C 0.577 -1.132 3.938
C 0.082 0.025 4.468
S -0.338 1.152 3.251
S 0.975 -0.307 -0.608
H -1.057 -1.045 -3.683
H 0.199 -1.306 -4.935
H 0.505 -1.820 -3.251
H -1.228 2.179 -2.003
H -1.521 1.980 0.632
H 0.940 -1.933 1.906
H 0.901 -1.969 4.536
H -0.055 0.277 5.506

### N[C@@H]1CCCCN1B(O)O, C5H13BN2O2

Vibrational wavenumbers, cm⁻¹: 45, 72, 156, 205, 225, 267, 329, 336, 386, 409, 436, 470, 491, 495, 550, 625, 664, 734, 826, 848, 882, 901, 929, 961, 988, 1024, 1033, 1057, 1087, 1102, 1140, 1175, 1197, 1246, 1274, 1300, 1317, 1365, 1386, 1390, 1397, 1401, 1411, 1448, 1482, 1488, 1495, 1504, 1532, 1647, 3027, 3031, 3033, 3046, 3075, 3078, 3080, 3085, 3097, 3494, 3582, 3888, 3917
Zero-point energy: 530 kJ/mol
Entropy at 298.15 K (vibrations below 60 cm^-1 counted as 60): 410.0 J/(mol K)
Rotational constants (GHz): 2.057, 1.023, 0.817

23
N[C@@H]1CCCCN1B(O)O C5H13BN2O2
N 1.078 0.383 1.759
C 0.751 -0.531 0.660
C 1.658 -0.235 -0.531
C 1.364 1.125 -1.152
C -0.115 1.222 -1.506
C -0.963 0.941 -0.274
N -0.647 -0.358 0.302
B -1.606 -1.351 0.611
O -1.191 -2.505 1.236
O -2.952 -1.257 0.330
H 0.562 0.105 2.584
H 2.061 0.310 1.987
H 0.870 -1.576 0.943
H 2.701 -0.301 -0.213
H 1.497 -1.020 -1.273
H 1.981 1.272 -2.039
H 1.616 1.913 -0.442
H -0.358 0.491 -2.282
H -0.355 2.213 -1.895
H -2.020 0.976 -0.540
H -0.789 1.724 0.468
H -1.934 -3.093 1.373
H -3.208 -0.446 -0.104